## Isomers of C8H5BrN2O2, calculated (gas phase, 298.15 K, from a machine-learned potential, ±0.6 kcal/mol)

isomer	ΔH relative to the lowest isomer listed (kcal/mol)
O=[N+]([O-])c1cccc2cc(Br)[nH]c12	0.0
O=[N+]([O-])c1cc2cccc(Br)c2[nH]1	1.3
O=[N+]([O-])c1ccc2c(Br)c[nH]c2c1	1.7